Calculated enthalpies of homolysis (isolated molecules, 298.15 K, some bonds left out, machine-learned potential, ±0.5 kcal/mol)

C#Cc1cnc(OC)nc1

bond  radicals formed                           enthalpy of homolysis (kcal/mol)
C-O   C#Cc1cnc([O])nc1 + methyl radical, [CH3]  77.2
C-H   C#Cc1cnc(O[CH2])nc1 + hydrogen atom, [H]  99.0
C-H   C#Cc1[c]nc(OC)nc1 + hydrogen atom, [H]    107.5
C-O   C#Cc1cn[c]nc1 + methoxy radical, C[O]     108.3
C-H   [C]#Cc1cnc(OC)nc1 + hydrogen atom, [H]    130.7
C-C   [C]#C + COc1nc[c]cn1                      142.4

C#Cc1cnc(S(C)(=O)=O)nc1

bond  radicals formed                                   enthalpy of homolysis (kcal/mol)
C-S   C#Cc1cn[c]nc1 + C[S](=O)=O                        73.7
C-S   C#Cc1cnc([S](=O)=O)nc1 + methyl radical, [CH3]    74.3
C-H   C#Cc1cnc(S([CH2])(=O)=O)nc1 + hydrogen atom, [H]  105.0
C-H   C#Cc1[c]nc(S(C)(=O)=O)nc1 + hydrogen atom, [H]    108.8
C-C   [C]#C + CS(=O)(=O)c1nc[c]cn1                      140.9